## Bonds broken and formed (calculated, isolated molecules, 298.15 K, bond dissociation enthalpies in kJ/mol, from a machine-learned potential, ±3 kJ/mol)

CS(=O)(=O)CCC(=O)c1ccccc1 + hydrogen sulfide (S) -> O=C(S)c1ccccc1 + CCS(C)(=O)=O: ΔH -0.6 kJ/mol
  broken: C-C in CS(=O)(=O)CCC(=O)c1ccccc1 353.3, S-H in hydrogen sulfide (S) 380.5
  formed: C-S in O=C(S)c1ccccc1 311.7, C-H in CCS(C)(=O)=O 422.7